# Computed vibrations (isolated molecules, harmonic)

## C[C@@H]1C[C@@](C)(S)[C@@](OC(F)(F)F)(C(C)(C)CO)O[C@H]1SCF, C13H22F4O3S2

Frequencies (harmonic, cm-1): 33, 37, 48, 55, 64, 80, 92, 123, 133, 148, 179, 181, 198, 213, 215, 231, 241, 250, 255, 271, 287, 293, 307, 318, 322, 335, 346, 360, 363, 380, 391, 408, 427, 447, 452, 486, 502, 522, 539, 572, 601, 614, 621, 658, 718, 754, 764, 806, 830, 859, 897, 907, 912, 934, 952, 960, 966, 982, 1004, 1014, 1018, 1032, 1036, 1058, 1073, 1100, 1111, 1124, 1154, 1163, 1173, 1189, 1200, 1224, 1226, 1242, 1254, 1261, 1271, 1296, 1303, 1317, 1325, 1358, 1366, 1390, 1393, 1404, 1414, 1420, 1421, 1423, 1446, 1484, 1487, 1495, 1498, 1503, 1505, 1508, 1511, 1516, 1522, 1534, 2689, 3032, 3036, 3041, 3051, 3054, 3055, 3060, 3080, 3082, 3098, 3106, 3111, 3116, 3125, 3128, 3131, 3132, 3152, 3169, 3189, 3810
Zero-point energy: 921 kJ/mol
Entropy at 298.15 K (vibrations below 60 cm^-1 counted as 60): 675.1 J/(mol K)
Rotational constants (GHz): 0.287, 0.235, 0.215

## CC(C)(C)[C@@]1(NN)CCCC[C@@H]2CCC[C@@H]21, C14H28N2

Frequencies (harmonic, cm-1): 58, 80, 108, 144, 171, 204, 207, 226, 235, 255, 258, 267, 286, 327, 329, 337, 348, 354, 368, 396, 415, 422, 437, 477, 494, 533, 594, 634, 668, 709, 775, 802, 821, 830, 833, 868, 896, 915, 917, 923, 939, 947, 951, 961, 977, 1000, 1014, 1026, 1035, 1043, 1060, 1067, 1078, 1113, 1120, 1131, 1152, 1193, 1198, 1219, 1229, 1230, 1252, 1255, 1266, 1271, 1289, 1298, 1300, 1318, 1326, 1333, 1346, 1350, 1364, 1378, 1391, 1397, 1401, 1406, 1411, 1426, 1438, 1479, 1486, 1491, 1491, 1496, 1497, 1499, 1501, 1509, 1511, 1519, 1524, 1532, 1535, 1696, 3010, 3018, 3023, 3027, 3030, 3033, 3034, 3041, 3054, 3055, 3058, 3061, 3065, 3066, 3087, 3088, 3093, 3095, 3099, 3101, 3103, 3114, 3116, 3122, 3124, 3510, 3555, 3592
Zero-point energy: 1082 kJ/mol
Entropy at 298.15 K (vibrations below 60 cm^-1 counted as 60): 517.9 J/(mol K)
Rotational constants (GHz): 0.705, 0.477, 0.387

## CC(C)(C)[C@@]1(NN)CCCC[C@@H]2CCC[C@H]21, C14H28N2

Frequencies (harmonic, cm-1): 92, 104, 142, 149, 171, 185, 189, 217, 255, 268, 272, 296, 304, 316, 324, 336, 354, 368, 380, 390, 409, 424, 451, 466, 505, 530, 568, 608, 627, 724, 764, 794, 812, 842, 855, 878, 896, 909, 927, 937, 942, 952, 958, 962, 971, 984, 1019, 1027, 1039, 1054, 1056, 1078, 1079, 1104, 1121, 1130, 1163, 1174, 1177, 1211, 1225, 1235, 1256, 1260, 1267, 1273, 1280, 1290, 1303, 1316, 1327, 1334, 1348, 1354, 1366, 1374, 1383, 1395, 1398, 1399, 1406, 1410, 1437, 1482, 1488, 1489, 1494, 1494, 1498, 1503, 1504, 1505, 1512, 1518, 1525, 1528, 1540, 1685, 2978, 3004, 3012, 3024, 3033, 3035, 3036, 3037, 3039, 3044, 3052, 3063, 3066, 3070, 3076, 3083, 3089, 3099, 3100, 3107, 3112, 3122, 3135, 3142, 3172, 3459, 3536, 3574
Zero-point energy: 1082 kJ/mol
Entropy at 298.15 K (vibrations below 60 cm^-1 counted as 60): 509.3 J/(mol K)
Rotational constants (GHz): 0.690, 0.486, 0.392

## CC(C)(C)[C@@]1(NN)CCCC[C@H]2CCC[C@H]21, C14H28N2

Frequencies (harmonic, cm-1): 92, 109, 131, 149, 161, 181, 211, 217, 250, 253, 257, 262, 271, 307, 327, 333, 338, 342, 362, 396, 404, 418, 438, 481, 541, 564, 582, 631, 660, 711, 755, 789, 806, 820, 846, 861, 883, 910, 918, 933, 948, 949, 958, 960, 971, 1004, 1022, 1031, 1040, 1052, 1056, 1063, 1073, 1113, 1126, 1149, 1158, 1187, 1197, 1216, 1230, 1237, 1252, 1257, 1262, 1273, 1290, 1298, 1301, 1309, 1320, 1333, 1342, 1352, 1362, 1380, 1389, 1395, 1402, 1407, 1411, 1414, 1436, 1477, 1484, 1488, 1494, 1498, 1499, 1503, 1507, 1512, 1517, 1520, 1526, 1527, 1542, 1682, 3010, 3012, 3019, 3028, 3034, 3036, 3040, 3043, 3045, 3055, 3061, 3062, 3063, 3070, 3080, 3088, 3099, 3104, 3106, 3108, 3114, 3119, 3128, 3134, 3149, 3455, 3566, 3597
Zero-point energy: 1083 kJ/mol
Entropy at 298.15 K (vibrations below 60 cm^-1 counted as 60): 512.2 J/(mol K)
Rotational constants (GHz): 0.709, 0.482, 0.407

## C=CCCC(=S)OC(F)(F)F, C6H7F3OS

Frequencies (harmonic, cm-1): 25, 43, 74, 99, 108, 159, 202, 316, 326, 367, 426, 443, 477, 555, 594, 634, 657, 720, 773, 848, 890, 943, 957, 979, 1016, 1031, 1105, 1177, 1215, 1222, 1239, 1266, 1276, 1321, 1323, 1362, 1395, 1460, 1479, 1495, 1696, 3046, 3056, 3102, 3135, 3142, 3151, 3238
Zero-point energy: 332 kJ/mol
Entropy at 298.15 K (vibrations below 60 cm^-1 counted as 60): 444.8 J/(mol K)
Rotational constants (GHz): 1.295, 0.705, 0.600